Conformers (computed, isolated molecules, atoms numbered as in the SMILES, hydrogens last, machine-learned potential, ±0.1 kcal/mol):

C=C[C@H](N/C=C\F)NC(C)=O:

conformer: shape | ΔE (kcal/mol)
1: C1-C2-C3-N4 143°; C2-C3-N4-C5 -64°; C3-N4-C5-C6 -141°; C2-C3-N8-C9 -167°; C3-N8-C9-C10 -174° | 0.00
2: C1-C2-C3-N4 -132°; C2-C3-N4-C5 165°; C3-N4-C5-C6 -148°; C2-C3-N8-C9 -90°; C3-N8-C9-C10 176° | 1.40
3: C1-C2-C3-N4 14°; C2-C3-N4-C5 172°; C3-N4-C5-C6 -148°; C2-C3-N8-C9 -133°; C3-N8-C9-C10 178° | 1.45
4: C1-C2-C3-N4 156°; C2-C3-N4-C5 -76°; C3-N4-C5-C6 14°; C2-C3-N8-C9 -166°; C3-N8-C9-C10 -172° | 1.56
5: C1-C2-C3-N4 -133°; C2-C3-N4-C5 58°; C3-N4-C5-C6 144°; C2-C3-N8-C9 -87°; C3-N8-C9-C10 172° | 1.89

C=C[C@H](N/C=C/F)[S@](C)=O:

1: C1-C2-C3-N4 -142°; C2-C3-N4-C5 77°; C3-N4-C5-C6 -14°; C2-C3-S8-C9 -85°; hydrogen bond N4-H···O10 2.15 Å | 0.00
2: C1-C2-C3-N4 -126°; C2-C3-N4-C5 -49°; C3-N4-C5-C6 -113°; C2-C3-S8-C9 -83° | 0.20
3: C1-C2-C3-N4 -132°; C2-C3-N4-C5 67°; C3-N4-C5-C6 131°; C2-C3-S8-C9 -79°; hydrogen bond N4-H···O10 2.25 Å | 0.59
4: C1-C2-C3-N4 -132°; C2-C3-N4-C5 65°; C3-N4-C5-C6 12°; C2-C3-S8-C9 -169°; hydrogen bond N4-H···O10 2.23 Å | 0.65

C=C[C@H](N/C=C\F)SC:

1: C1-C2-C3-N4 17°; C2-C3-N4-C5 174°; C3-N4-C5-C6 -147°; C2-C3-S8-C9 65° | 0.00
2: C1-C2-C3-N4 6°; C2-C3-N4-C5 73°; C3-N4-C5-C6 -147°; C2-C3-S8-C9 -168° | 0.53
3: C1-C2-C3-N4 17°; C2-C3-N4-C5 70°; C3-N4-C5-C6 145°; C2-C3-S8-C9 60° | 0.56
4: C1-C2-C3-N4 -3°; C2-C3-N4-C5 -65°; C3-N4-C5-C6 153°; C2-C3-S8-C9 -170° | 1.06
5: C1-C2-C3-N4 -132°; C2-C3-N4-C5 168°; C3-N4-C5-C6 -147°; C2-C3-S8-C9 -75° | 1.25

19
C=C[C@H](N/C=C\F)SC conformer 1, 0.00 kcal/mol
C -0.956 2.219 0.027
C 0.195 1.836 -0.526
C 0.662 0.421 -0.658
N -0.426 -0.517 -0.475
C -0.163 -1.864 -0.703
C -1.047 -2.725 -1.198
F -2.275 -2.292 -1.572
S 2.028 0.109 0.512
C 1.156 0.316 2.072
H -1.209 3.267 0.099
H -1.663 1.505 0.426
H 0.896 2.576 -0.889
H 1.159 0.301 -1.629
H -1.272 -0.206 -0.933
H 0.810 -2.222 -0.401
H -0.898 -3.782 -1.324
H 0.356 -0.415 2.159
H 0.753 1.322 2.158
H 1.891 0.150 2.855

19
C=C[C@H](N/C=C\F)SC conformer 2, 0.53 kcal/mol
C -1.219 2.166 -0.108
C -0.069 1.773 -0.651
C 0.572 0.434 -0.404
N -0.199 -0.502 0.383
C -1.299 -1.096 -0.225
C -2.421 -1.439 0.401
F -2.577 -1.135 1.712
S 2.172 0.753 0.390
C 2.888 -0.893 0.247
H -1.792 1.524 0.547
H -1.621 3.146 -0.318
H 0.479 2.435 -1.310
H 0.780 -0.044 -1.366
H -0.377 -0.174 1.322
H -1.200 -1.336 -1.274
H -3.251 -1.968 -0.031
H 2.237 -1.624 0.718
H 3.053 -1.153 -0.797
H 3.844 -0.869 0.764

19
C=C[C@H](N/C=C\F)SC conformer 3, 0.56 kcal/mol
C -1.748 -0.566 0.967
C -0.570 -0.290 1.527
C 0.659 0.128 0.780
N 0.375 0.578 -0.574
C -0.292 1.797 -0.696
C -0.085 2.671 -1.676
F 0.866 2.431 -2.608
S 1.869 -1.225 0.736
C 0.914 -2.497 -0.108
H -2.582 -0.889 1.573
H -1.896 -0.473 -0.099
H -0.435 -0.397 2.596
H 1.184 0.893 1.365
H 1.203 0.536 -1.152
H -1.061 2.008 0.031
H -0.630 3.586 -1.832
H 0.577 -2.146 -1.079
H 0.063 -2.807 0.492
H 1.590 -3.338 -0.242

19
C=C[C@H](N/C=C\F)SC conformer 4, 1.06 kcal/mol
C -0.431 1.238 -2.189
C -1.176 1.145 -1.091
C -0.673 0.669 0.246
N 0.703 0.222 0.294
C 1.095 -0.899 -0.424
C 2.328 -1.101 -0.880
F 3.269 -0.136 -0.720
S -1.819 -0.618 0.827
C -1.205 -0.795 2.510
H -0.856 1.606 -3.111
H 0.610 0.949 -2.199
H -2.220 1.437 -1.113
H -0.754 1.492 0.960
H 1.375 0.973 0.279
H 0.349 -1.667 -0.560
H 2.686 -1.986 -1.374
H -1.328 0.134 3.063
H -1.798 -1.574 2.982
H -0.158 -1.087 2.500

C=C[C@H](N/C=C\F)c1ccc(Cl)cc1:

1: C1-C2-C3-N4 -121°; C2-C3-N4-C5 174°; C3-N4-C5-C6 -145°; C2-C3-C8-C9 -94° | 0.00
2: C1-C2-C3-N4 -122°; C2-C3-N4-C5 65°; C3-N4-C5-C6 143°; C2-C3-C8-C9 -102° | 0.22
3: C1-C2-C3-N4 127°; C2-C3-N4-C5 175°; C3-N4-C5-C6 143°; C2-C3-C8-C9 -88° | 0.31
4: C1-C2-C3-N4 12°; C2-C3-N4-C5 178°; C3-N4-C5-C6 -143°; C2-C3-C8-C9 -107° | 0.36
5: C1-C2-C3-N4 -119°; C2-C3-N4-C5 -64°; C3-N4-C5-C6 143°; C2-C3-C8-C9 165° | 1.01

C=C[C@H](N/C=C/F)c1ccc(OC)cc1:

1: C1-C2-C3-N4 -117°; C2-C3-N4-C5 165°; C3-N4-C5-C6 15°; C2-C3-C8-C9 -87°; C10-C11-O12-C13 179° | 0.00
2: C1-C2-C3-N4 127°; C2-C3-N4-C5 173°; C3-N4-C5-C6 -8°; C2-C3-C8-C9 -95°; C10-C11-O12-C13 -1° | 0.79
3: C1-C2-C3-N4 -133°; C2-C3-N4-C5 77°; C3-N4-C5-C6 -14°; C2-C3-C8-C9 68°; C10-C11-O12-C13 180° | 0.91
4: C1-C2-C3-N4 -117°; C2-C3-N4-C5 175°; C3-N4-C5-C6 -130°; C2-C3-C8-C9 -102°; C10-C11-O12-C13 1° | 0.97
5: C1-C2-C3-N4 -137°; C2-C3-N4-C5 79°; C3-N4-C5-C6 -14°; C2-C3-C8-C9 -151°; C10-C11-O12-C13 179° | 1.72

C=C[C@H](N/C=C/N(C)C)C(=O)O:

1: C1-C2-C3-N4 -126°; C2-C3-N4-C5 163°; C3-N4-C5-C6 12°; C5-C6-N7-C8 -138°; C2-C3-C10-O11 -86° | 0.00
2: C1-C2-C3-N4 -5°; C2-C3-N4-C5 165°; C3-N4-C5-C6 117°; C5-C6-N7-C8 10°; C2-C3-C10-O11 101° | 0.17
3: C1-C2-C3-N4 -8°; C2-C3-N4-C5 171°; C3-N4-C5-C6 -9°; C5-C6-N7-C8 134°; C2-C3-C10-O11 96° | 1.04
4: C1-C2-C3-N4 -114°; C2-C3-N4-C5 -53°; C3-N4-C5-C6 122°; C5-C6-N7-C8 -5°; C2-C3-C10-O11 -25° | 2.19
5: C1-C2-C3-N4 -16°; C2-C3-N4-C5 -59°; C3-N4-C5-C6 -9°; C5-C6-N7-C8 140°; C2-C3-C10-O11 -22° | 2.26